Geometry of O=C(O)[C@@H]1CCN(CO)C1, C6H11NO3, computed (isolated molecules, Å, at the energy minimum):

Rotational constants (GHz): 2.600, 0.773, 0.654

21
C6H11NO3
H 0.967 -1.711 -0.862
C 0.839 0.949 0.866
O -0.506 -2.508 1.807
H 1.315 -0.908 1.913
O -0.914 2.397 -1.998
N 0.261 1.055 -0.471
C 0.414 -1.250 -0.046
C 1.348 -0.489 0.911
H 1.622 1.692 1.006
H -0.808 -0.339 -1.647
O -1.052 -3.076 -0.288
C -0.516 2.254 -0.658
C -0.396 -2.326 0.623
H -1.580 -3.711 0.212
C -0.522 -0.166 -0.615
H -1.447 2.235 -0.077
H 2.371 -0.537 0.544
H -1.441 -0.107 -0.008
H 0.071 1.103 1.640
H 0.090 3.100 -0.324
H -0.115 2.341 -2.530